Conformers (computed, isolated molecules, atoms numbered as in the SMILES, hydrogens last, ±0.1 kcal/mol):

CC(=O)O[C@@H]1CCCC[C@H]1Cc1ccccc1

{"conformer": "1", "shape": "C1-C2-O4-C5 180°; C2-O4-C5-C6 -84°; C9-C10-C11-C12 -64°; C10-C11-C12-C13 -72°; O4 on C5 equatorial; C11 on C10 equatorial", "delta_e_kcal_per_mol": 0.00}
{"conformer": "2", "shape": "C1-C2-O4-C5 179°; C2-O4-C5-C6 -84°; C9-C10-C11-C12 -64°; C10-C11-C12-C13 104°; O4 on C5 equatorial; C11 on C10 equatorial", "delta_e_kcal_per_mol": 0.01}
{"conformer": "3", "shape": "C1-C2-O4-C5 -178°; C2-O4-C5-C6 -81°; C9-C10-C11-C12 62°; C10-C11-C12-C13 87°; O4 on C5 equatorial; C11 on C10 equatorial", "delta_e_kcal_per_mol": 0.18}
{"conformer": "4", "shape": "C1-C2-O4-C5 -179°; C2-O4-C5-C6 -113°; C9-C10-C11-C12 -170°; C10-C11-C12-C13 60°; O4 on C5 equatorial; C11 on C10 equatorial", "delta_e_kcal_per_mol": 0.20}
{"conformer": "5", "shape": "C1-C2-O4-C5 -179°; C2-O4-C5-C6 -112°; C9-C10-C11-C12 -62°; C10-C11-C12-C13 106°; O4 on C5 equatorial; C11 on C10 equatorial", "delta_e_kcal_per_mol": 0.48}

CC(=O)OCC(=O)N(C)Cc1ccc(Cl)cc1

{"conformer": "1", "shape": "C1-C2-O4-C5 172°; C2-O4-C5-C6 -68°; O4-C5-C6-O7 -11°; C5-C6-N8-C9 -8°; C6-N8-C10-C11 99°", "delta_e_kcal_per_mol": 0.00}
{"conformer": "2", "shape": "C1-C2-O4-C5 -172°; C2-O4-C5-C6 71°; O4-C5-C6-O7 10°; C5-C6-N8-C9 176°; C6-N8-C10-C11 97°", "delta_e_kcal_per_mol": 0.12}
{"conformer": "3", "shape": "C1-C2-O4-C5 -170°; C2-O4-C5-C6 74°; O4-C5-C6-O7 3°; C5-C6-N8-C9 -10°; C6-N8-C10-C11 95°", "delta_e_kcal_per_mol": 0.89}

CCC(=O)CN(C)c1ccccc1O

{"conformer": "1", "shape": "C1-C2-C3-O4 -4°; C2-C3-C5-N6 38°; C3-C5-N6-C7 -174°; C5-N6-C8-C9 31°; C12-C13-O14-H29 -170°", "delta_e_kcal_per_mol": 0.00}
{"conformer": "2", "shape": "C1-C2-C3-O4 -6°; C2-C3-C5-N6 156°; C3-C5-N6-C7 -91°; C5-N6-C8-C9 109°; C12-C13-O14-H29 166°; hydrogen bond O14-H···O4 2.08 Å", "delta_e_kcal_per_mol": 0.11}
{"conformer": "3", "shape": "C1-C2-C3-O4 -8°; C2-C3-C5-N6 41°; C3-C5-N6-C7 73°; C5-N6-C8-C9 -40°; C12-C13-O14-H29 172°", "delta_e_kcal_per_mol": 0.81}
{"conformer": "4", "shape": "C1-C2-C3-O4 5°; C2-C3-C5-N6 -177°; C3-C5-N6-C7 -76°; C5-N6-C8-C9 57°; C12-C13-O14-H29 -178°", "delta_e_kcal_per_mol": 0.93}

O/N=C/[C@@H]1CCO[C@H]1/C=C/[C@@H]1CC[C@@H]2N[C@@H](O)S[C@H]2C1

{"conformer": "1", "shape": "H21-O1-N2-C3 -179°; N2-C3-C4-C5 -2°; O7-C8-C9-C10 4°; C9-C10-C11-C12 139°; N15-C16-O17-H39 83°; C10 on C11 axial; N15 on C14 equatorial; S18 on C19 equatorial", "delta_e_kcal_per_mol": 0.00}
{"conformer": "2", "shape": "H21-O1-N2-C3 -179°; N2-C3-C4-C5 -3°; O7-C8-C9-C10 -1°; C9-C10-C11-C12 -8°; N15-C16-O17-H39 -53°; C10 on C11 axial; N15 on C14 equatorial; S18 on C19 equatorial", "delta_e_kcal_per_mol": 0.03}
{"conformer": "3", "shape": "H21-O1-N2-C3 -180°; N2-C3-C4-C5 110°; O7-C8-C9-C10 7°; C9-C10-C11-C12 136°; N15-C16-O17-H39 82°; C10 on C11 axial; N15 on C14 equatorial; S18 on C19 equatorial", "delta_e_kcal_per_mol": 0.56}
{"conformer": "4", "shape": "H21-O1-N2-C3 180°; N2-C3-C4-C5 110°; O7-C8-C9-C10 5°; C9-C10-C11-C12 -124°; N15-C16-O17-H39 83°; C10 on C11 axial; N15 on C14 equatorial; S18 on C19 equatorial", "delta_e_kcal_per_mol": 0.72}
{"conformer": "5", "shape": "H21-O1-N2-C3 180°; N2-C3-C4-C5 -7°; O7-C8-C9-C10 -121°; C9-C10-C11-C12 -11°; N15-C16-O17-H39 -53°; C10 on C11 axial; N15 on C14 equatorial; S18 on C19 equatorial", "delta_e_kcal_per_mol": 0.92}

O/N=C/[C@@H]1CCO[C@H]1/C=C\[C@H]1CC[C@@H]2N[C@@H](O)S[C@@H]2C1

{"conformer": "1", "shape": "H21-O1-N2-C3 170°; N2-C3-C4-C5 -136°; O7-C8-C9-C10 179°; C9-C10-C11-C12 114°; N15-C16-O17-H39 85°; hydrogen bond N15-H···N2 2.04 Å", "delta_e_kcal_per_mol": 0.00}
{"conformer": "2", "shape": "H21-O1-N2-C3 178°; N2-C3-C4-C5 6°; O7-C8-C9-C10 -147°; C9-C10-C11-C12 112°; N15-C16-O17-H39 85°", "delta_e_kcal_per_mol": 0.17}
{"conformer": "3", "shape": "H21-O1-N2-C3 -176°; N2-C3-C4-C5 116°; O7-C8-C9-C10 -132°; C9-C10-C11-C12 121°; N15-C16-O17-H39 134°", "delta_e_kcal_per_mol": 0.43}
{"conformer": "4", "shape": "H21-O1-N2-C3 180°; N2-C3-C4-C5 -122°; O7-C8-C9-C10 -59°; C9-C10-C11-C12 103°; N15-C16-O17-H39 -50°", "delta_e_kcal_per_mol": 1.98}

C=C(C)/C=C(\C)Cl

{"conformer": "1", "shape": "C1-C2-C4-C5 47°", "delta_e_kcal_per_mol": 0.00}
{"conformer": "2", "shape": "C1-C2-C4-C5 179°", "delta_e_kcal_per_mol": 1.52}